**Vibrations, calculated (isolated molecules, harmonic)**

Cl[C@@H]1N[C@@H]1C1CCC1, C6H10ClN:

Harmonic vibrations (cm^-1): 49, 108, 144, 206, 336, 370, 422, 532, 626, 698, 782, 790, 877, 904, 916, 931, 938, 964, 994, 1054, 1065, 1117, 1149, 1189, 1205, 1226, 1250, 1258, 1260, 1270, 1279, 1289, 1334, 1355, 1479, 1484, 1491, 1520, 3052, 3054, 3070, 3094, 3117, 3121, 3123, 3136, 3190, 3527
Zero-point energy: 96.3 kcal/mol
Entropy at 298.15 K (vibrations below 60 cm^-1 counted as 60): 371.0 J/(mol K)
Rotational constants (GHz): 3.314, 1.031, 0.867

Cl[C@@H]1N[C@@H]1[C@@H]1CO1, C4H6ClNO:

Harmonic vibrations (cm^-1): 88, 132, 222, 309, 370, 521, 624, 700, 777, 862, 868, 904, 955, 1055, 1090, 1122, 1134, 1166, 1172, 1184, 1200, 1279, 1296, 1340, 1399, 1458, 1531, 3118, 3144, 3150, 3202, 3217, 3466
Zero-point energy: 63.0 kcal/mol
Entropy at 298.15 K (vibrations below 60 cm^-1 counted as 60): 342.5 J/(mol K)
Rotational constants (GHz): 4.196, 1.678, 1.391

Cl[C@@H]1N[C@@H]1[C@H]1CO1, C4H6ClNO:

Harmonic vibrations (cm^-1): 76, 130, 232, 311, 387, 532, 590, 689, 808, 859, 893, 923, 931, 992, 1050, 1106, 1116, 1163, 1174, 1183, 1207, 1253, 1294, 1352, 1434, 1477, 1530, 3126, 3135, 3145, 3194, 3233, 3538
Zero-point energy: 63.0 kcal/mol
Entropy at 298.15 K (vibrations below 60 cm^-1 counted as 60): 343.8 J/(mol K)
Rotational constants (GHz): 4.222, 1.563, 1.312

Cl[C@@H]1N[C@H]1[C@@H]1CO1, C4H6ClNO:

Harmonic vibrations (cm^-1): 94, 138, 197, 296, 377, 469, 581, 762, 780, 874, 898, 916, 970, 1000, 1072, 1106, 1128, 1153, 1174, 1184, 1214, 1275, 1297, 1324, 1427, 1466, 1531, 3118, 3140, 3171, 3200, 3218, 3498
Zero-point energy: 63.0 kcal/mol
Entropy at 298.15 K (vibrations below 60 cm^-1 counted as 60): 344.2 J/(mol K)
Rotational constants (GHz): 5.350, 1.241, 1.136